# Computed bond dissociation enthalpies (isolated molecules, 298.15 K, machine-learned potential, ±1.8 kJ/mol)

## C=CC=C[SiH3]

bond: radicals formed | bond dissociation enthalpy (kJ/mol)
C-C: [CH]=C + [CH]=C[SiH3] | 474
C-Si: [CH]=CC=C + [SiH3] | 411
C-H: [CH]=CC=C[SiH3] + [H] | 468
C-H: C=[C]C=C[SiH3] + [H] | 421
C-H: C=C[C]=C[SiH3] + [H] | 416
C-H: C=CC=[C][SiH3] + [H] | 436
Si-H: C=CC=C[SiH2] + [H] | 375

## CC(=O)C1COC(S)C1

C-C: [CH3] + O=[C]C1COC(S)C1 | 354
C-C: C[C]=O + SC1C[CH]CO1 | 338
C-S: CC(=O)C1C[CH]OC1 + [SH] | 300
C-H: [CH2]C(=O)C1COC(S)C1 + [H] | 403
C-H: CC(=O)[C]1COC(S)C1 + [H] | 370
C-H: CC(=O)C1[CH]OC(S)C1 + [H] | 393
C-H: CC(=O)C1CO[C](S)C1 + [H] | 388
S-H: CC(=O)C1COC([S])C1 + [H] | 369
C-H: CC(=O)C1[CH]C(S)OC1 + [H] | 409